**Bond dissociation enthalpy by substituent, computed (gas phase, 298.15 K, ±0.5 kcal/mol)**

{"substituent": "ethyl", "molecule": "CCCN(C)C(=O)CC(C)C", "product": "CCC[N]C + CC(C)C[C]=O", "bond_dissociation_enthalpy_kcal_per_mol": 90.2}
{"substituent": "carbamoyl", "molecule": "CC(C)CC(=O)N(C)CC(N)=O", "product": "CC(C)C[C]=O + C[N]CC(N)=O", "bond_dissociation_enthalpy_kcal_per_mol": 90.2}
{"substituent": "isopropyl", "molecule": "CC(C)CC(=O)N(C)CC(C)C", "product": "CC(C)C[C]=O + C[N]CC(C)C", "bond_dissociation_enthalpy_kcal_per_mol": 90.3}
{"substituent": "trifluoromethyl", "molecule": "CC(C)CC(=O)N(C)CC(F)(F)F", "product": "CC(C)C[C]=O + C[N]CC(F)(F)F", "bond_dissociation_enthalpy_kcal_per_mol": 90.5}
{"substituent": "dihydroxyboryl", "molecule": "CC(C)CC(=O)N(C)CB(O)O", "product": "CC(C)C[C]=O + C[N]CB(O)O", "bond_dissociation_enthalpy_kcal_per_mol": 90.5}
{"substituent": "formyl", "molecule": "CC(C)CC(=O)N(C)CC=O", "product": "CC(C)C[C]=O + C[N]CC=O", "bond_dissociation_enthalpy_kcal_per_mol": 91.2}
{"substituent": "phenyl", "molecule": "CC(C)CC(=O)N(C)Cc1ccccc1", "product": "CC(C)C[C]=O + C[N]Cc1ccccc1", "bond_dissociation_enthalpy_kcal_per_mol": 91.4}
{"substituent": "vinyl", "molecule": "C=CCN(C)C(=O)CC(C)C", "product": "C=CC[N]C + CC(C)C[C]=O", "bond_dissociation_enthalpy_kcal_per_mol": 91.5}
{"substituent": "methoxy", "molecule": "COCN(C)C(=O)CC(C)C", "product": "C[N]COC + CC(C)C[C]=O", "bond_dissociation_enthalpy_kcal_per_mol": 91.6}
{"substituent": "mercapto", "molecule": "CC(C)CC(=O)N(C)CS", "product": "CC(C)C[C]=O + C[N]CS", "bond_dissociation_enthalpy_kcal_per_mol": 91.7}
{"substituent": "hydroxy", "molecule": "CC(C)CC(=O)N(C)CO", "product": "CC(C)C[C]=O + C[N]CO", "bond_dissociation_enthalpy_kcal_per_mol": 92.1}
{"substituent": "nitro", "molecule": "CC(C)CC(=O)N(C)C[N+](=O)[O-]", "product": "CC(C)C[C]=O + C[N]C[N+](=O)[O-]", "bond_dissociation_enthalpy_kcal_per_mol": 94.5}

{"substituent": "mercapto", "molecule": "CS(=O)(=O)COC(=O)c1cccc(S)c1", "product": "CS(=O)(=O)C[O] + O=[C]c1cccc(S)c1", "bond_dissociation_enthalpy_kcal_per_mol": 100.3}
{"substituent": "bromo", "molecule": "CS(=O)(=O)COC(=O)c1cccc(Br)c1", "product": "CS(=O)(=O)C[O] + O=[C]c1cccc(Br)c1", "bond_dissociation_enthalpy_kcal_per_mol": 100.4}
{"substituent": "chloro", "molecule": "CS(=O)(=O)COC(=O)c1cccc(Cl)c1", "product": "CS(=O)(=O)C[O] + O=[C]c1cccc(Cl)c1", "bond_dissociation_enthalpy_kcal_per_mol": 100.4}
{"substituent": "hydroxy", "molecule": "CS(=O)(=O)COC(=O)c1cccc(O)c1", "product": "CS(=O)(=O)C[O] + O=[C]c1cccc(O)c1", "bond_dissociation_enthalpy_kcal_per_mol": 100.4}
{"substituent": "hydroxymethyl", "molecule": "CS(=O)(=O)COC(=O)c1cccc(CO)c1", "product": "CS(=O)(=O)C[O] + O=[C]c1cccc(CO)c1", "bond_dissociation_enthalpy_kcal_per_mol": 100.4}
{"substituent": "methyl", "molecule": "Cc1cccc(C(=O)OCS(C)(=O)=O)c1", "product": "Cc1cccc([C]=O)c1 + CS(=O)(=O)C[O]", "bond_dissociation_enthalpy_kcal_per_mol": 100.4}
{"substituent": "methoxycarbonyl", "molecule": "COC(=O)c1cccc(C(=O)OCS(C)(=O)=O)c1", "product": "COC(=O)c1cccc([C]=O)c1 + CS(=O)(=O)C[O]", "bond_dissociation_enthalpy_kcal_per_mol": 100.4}
{"substituent": "ethyl", "molecule": "CCc1cccc(C(=O)OCS(C)(=O)=O)c1", "product": "CCc1cccc([C]=O)c1 + CS(=O)(=O)C[O]", "bond_dissociation_enthalpy_kcal_per_mol": 100.5}
{"substituent": "acetoxy", "molecule": "CC(=O)Oc1cccc(C(=O)OCS(C)(=O)=O)c1", "product": "CC(=O)Oc1cccc([C]=O)c1 + CS(=O)(=O)C[O]", "bond_dissociation_enthalpy_kcal_per_mol": 100.5}
{"substituent": "methylsulfonyl", "molecule": "CS(=O)(=O)COC(=O)c1cccc(S(C)(=O)=O)c1", "product": "CS(=O)(=O)C[O] + CS(=O)(=O)c1cccc([C]=O)c1", "bond_dissociation_enthalpy_kcal_per_mol": 100.6}
{"substituent": "tert-butyl", "molecule": "CC(C)(C)c1cccc(C(=O)OCS(C)(=O)=O)c1", "product": "CC(C)(C)c1cccc([C]=O)c1 + CS(=O)(=O)C[O]", "bond_dissociation_enthalpy_kcal_per_mol": 100.6}
{"substituent": "carbamoyl", "molecule": "CS(=O)(=O)COC(=O)c1cccc(C(N)=O)c1", "product": "CS(=O)(=O)C[O] + NC(=O)c1cccc([C]=O)c1", "bond_dissociation_enthalpy_kcal_per_mol": 100.7}

{"substituent": "tert-butyl", "molecule": "CC(C)(C)c1ccc2c(F)c[nH]c2c1", "product": "CC(C)(C)c1[c]c2[nH]cc(F)c2cc1 + [H]", "bond_dissociation_enthalpy_kcal_per_mol": 112.4}
{"substituent": "methylthio", "molecule": "CSc1ccc2c(F)c[nH]c2c1", "product": "CSc1[c]c2[nH]cc(F)c2cc1 + [H]", "bond_dissociation_enthalpy_kcal_per_mol": 113.0}
{"substituent": "cyclopropyl", "molecule": "Fc1c[nH]c2cc(C3CC3)ccc12", "product": "Fc1c[nH]c2[c]c(C3CC3)ccc12 + [H]", "bond_dissociation_enthalpy_kcal_per_mol": 113.6}
{"substituent": "ethyl", "molecule": "CCc1ccc2c(F)c[nH]c2c1", "product": "CCc1[c]c2[nH]cc(F)c2cc1 + [H]", "bond_dissociation_enthalpy_kcal_per_mol": 113.7}
{"substituent": "H", "molecule": "Fc1c[nH]c2ccccc12", "product": "Fc1c[nH]c2[c]cccc12 + [H]", "bond_dissociation_enthalpy_kcal_per_mol": 113.7}
{"substituent": "benzyl", "molecule": "Fc1c[nH]c2cc(Cc3ccccc3)ccc12", "product": "Fc1c[nH]c2[c]c(Cc3ccccc3)ccc12 + [H]", "bond_dissociation_enthalpy_kcal_per_mol": 113.7}
{"substituent": "acetoxy", "molecule": "CC(=O)Oc1ccc2c(F)c[nH]c2c1", "product": "CC(=O)Oc1[c]c2[nH]cc(F)c2cc1 + [H]", "bond_dissociation_enthalpy_kcal_per_mol": 114.0}
{"substituent": "mercapto", "molecule": "Fc1c[nH]c2cc(S)ccc12", "product": "Fc1c[nH]c2[c]c(S)ccc12 + [H]", "bond_dissociation_enthalpy_kcal_per_mol": 114.1}
{"substituent": "acetamido", "molecule": "CC(=O)Nc1ccc2c(F)c[nH]c2c1", "product": "CC(=O)Nc1[c]c2[nH]cc(F)c2cc1 + [H]", "bond_dissociation_enthalpy_kcal_per_mol": 114.3}
{"substituent": "amino", "molecule": "Nc1ccc2c(F)c[nH]c2c1", "product": "Nc1[c]c2[nH]cc(F)c2cc1 + [H]", "bond_dissociation_enthalpy_kcal_per_mol": 114.6}
{"substituent": "fluoro", "molecule": "Fc1ccc2c(F)c[nH]c2c1", "product": "Fc1[c]c2[nH]cc(F)c2cc1 + [H]", "bond_dissociation_enthalpy_kcal_per_mol": 116.5}
{"substituent": "nitro", "molecule": "O=[N+]([O-])c1ccc2c(F)c[nH]c2c1", "product": "O=[N+]([O-])c1[c]c2[nH]cc(F)c2cc1 + [H]", "bond_dissociation_enthalpy_kcal_per_mol": 116.6}